Relaxed molecules: calculated positions (Å); atoms in no particular order

17
C6H8F2S
C -0.42 2.10 0.88
C 0.77 -2.67 -1.05
H 1.29 0.97 1.60
F 1.82 2.20 0.14
C -1.13 1.15 0.25
H 0.93 -2.60 0.02
H -2.45 -0.79 -0.97
C -0.61 -0.12 -0.21
H 1.32 -1.89 -1.57
H -2.17 1.35 0.05
C 1.02 1.95 1.23
C -1.40 -1.02 -0.82
H -0.88 3.04 1.17
F 1.36 2.86 2.18
H 1.11 -3.64 -1.40
H 0.44 -0.33 -0.07
S -0.98 -2.58 -1.44

Bonds of each atom but hydrogen, with their lengths:
C1: C5 1.34, C11 1.49, H13 1.09
C2: H6 1.08, H9 1.09, H15 1.09, S17 1.80
F4: C11 1.37
C5: C1 1.34, C8 1.45, H10 1.08
C8: C5 1.45, C12 1.34, H16 1.08
C11: C1 1.49, H3 1.08, F4 1.37, F14 1.36
C12: H7 1.09, C8 1.34, S17 1.73
F14: C11 1.36
S17: C2 1.80, C12 1.73

Double bonds: C1=C5, C8=C12

SMILES: CS/C=C/C=C\C(F)F

Atoms in the order of the SMILES: C2, S17, C12, C8, C5, C1, C11, F4, F14


30
C11H16ClOP
H 3.59 -1.46 -2.30
C 0.85 -0.19 -1.52
H 1.03 -0.94 1.87
C -0.89 0.62 3.10
H 2.36 -0.96 -0.19
O -0.71 -0.40 0.90
H 1.26 1.06 -4.19
H 0.18 0.66 3.24
H -1.30 1.50 5.01
H -3.75 1.43 4.73
H 1.10 -0.31 -5.31
H -0.23 -0.06 -1.53
C 0.70 -0.35 1.01
Cl 1.51 1.50 -1.46
C 3.12 -0.89 -3.10
C -3.11 1.06 3.95
C 0.80 0.08 -4.34
H -0.29 0.19 -4.34
C 1.27 -0.94 -0.27
H -3.23 -0.35 0.86
H 3.48 -1.28 -4.05
C -3.65 0.54 2.78
H 3.40 0.16 -3.01
C -1.73 1.09 4.10
C -2.83 0.06 1.78
P 1.30 -1.12 -3.06
H 0.92 -1.97 -0.37
H 1.04 0.68 1.14
H -4.72 0.50 2.65
C -1.44 0.10 1.93

Bonds of each atom but hydrogen, with their lengths:
C2: H12 1.09, Cl14 1.82, C19 1.52, P26 1.85
C4: H8 1.08, C24 1.39, C30 1.39
O6: C13 1.42, C30 1.36
C13: H3 1.09, O6 1.42, C19 1.52, H28 1.09
Cl14: C2 1.82
C15: H1 1.09, H21 1.09, H23 1.09, P26 1.83
C16: H10 1.07, C22 1.39, C24 1.39
C17: H7 1.09, H11 1.09, H18 1.10, P26 1.82
C19: C2 1.52, H5 1.09, C13 1.52, H27 1.09
C22: C16 1.39, C25 1.38, H29 1.08
C24: C4 1.39, H9 1.09, C16 1.39
C25: H20 1.08, C22 1.38, C30 1.40
P26: C2 1.85, C15 1.83, C17 1.82
C30: C4 1.39, O6 1.36, C25 1.40

Aromatic bonds: C4:C24, C4:C30, C16:C22, C16:C24, C22:C25, C25:C30

SMILES: CP(C)[C@H](Cl)CCOc1ccccc1

Atoms in the order of the SMILES: C15, P26, C17, C2, Cl14, C19, C13, O6, C30, C25, C22, C16, C24, C4


25
C7H13NO3S
C 0.02 -1.98 0.24
C 0.49 0.48 -2.58
H 2.25 0.59 -0.55
H 2.87 -0.37 -1.90
H -1.16 -0.85 -1.17
O 0.61 -1.52 1.47
O 0.84 0.41 2.57
C 0.43 -0.20 1.62
C 2.15 -0.36 -1.08
H 1.22 0.49 -3.38
H -1.39 1.18 3.01
H -2.92 1.96 2.52
H -1.36 2.61 1.93
H 0.71 -2.68 -0.22
C -1.91 1.71 2.22
H 0.10 1.33 0.12
H 0.48 1.48 -2.12
H 2.41 -1.16 -0.40
N 0.82 -0.57 -1.64
C -0.22 -0.75 -0.64
H -0.50 0.29 -3.01
H -0.92 -2.47 0.49
O -2.62 -0.65 1.27
S -2.08 0.64 0.79
C -0.31 0.36 0.43

Bonds of each atom but hydrogen, with their lengths:
C1: O6 1.44, H14 1.09, C20 1.53, H22 1.09
C2: H10 1.08, H17 1.10, N19 1.45, H21 1.10
O6: C1 1.44, C8 1.34
O7: C8 1.20
C8: O6 1.34, O7 1.20, C25 1.51
C9: H3 1.09, H4 1.09, H18 1.08, N19 1.46
C15: H11 1.08, H12 1.08, H13 1.09, S24 1.79
N19: C2 1.45, C9 1.46, C20 1.45
C20: C1 1.53, H5 1.08, N19 1.45, C25 1.54
O23: S24 1.48
S24: C15 1.79, O23 1.48, C25 1.83
C25: C8 1.51, H16 1.10, C20 1.54, S24 1.83

Double bonds: O7=C8, O23=S24

SMILES: CN(C)[C@H]1COC(=O)[C@@H]1[S@](C)=O

Atoms in the order of the SMILES: C9, N19, C2, C20, C1, O6, C8, O7, C25, S24, C15, O23


25
C11H12OSi
C 2.25 -1.17 -0.30
C 1.67 1.11 0.62
C 1.41 -0.37 0.47
C 0.29 -0.96 1.07
H 1.36 1.46 1.61
C -2.98 1.57 0.66
H -1.82 0.73 -2.27
C 1.99 -2.52 -0.48
C -3.23 0.99 -0.54
C 0.88 -3.10 0.13
Si 0.70 2.08 -0.67
H 3.12 -0.72 -0.78
H -3.58 1.73 1.53
H 0.97 3.52 -0.51
H 2.73 1.33 0.51
C 0.03 -2.31 0.90
C -2.01 1.09 -1.28
H 2.65 -3.12 -1.08
H -4.16 0.56 -0.86
O -1.70 2.01 0.73
H 0.67 -4.15 0.00
H -0.37 -0.35 1.66
H 1.08 1.65 -2.03
C -1.10 1.71 -0.48
H -0.84 -2.75 1.37

Bonds of each atom but hydrogen, with their lengths:
C1: C3 1.39, C8 1.39, H12 1.09
C2: C3 1.51, H5 1.09, Si11 1.88, H15 1.09
C3: C1 1.39, C2 1.51, C4 1.40
C4: C3 1.40, C16 1.39, H22 1.08
C6: C9 1.36, H13 1.07, O20 1.36
C8: C1 1.39, C10 1.39, H18 1.07
C9: C6 1.36, C17 1.43, H19 1.07
C10: C8 1.39, C16 1.39, H21 1.08
Si11: C2 1.88, H14 1.47, H23 1.48, C24 1.85
C16: C4 1.39, C10 1.39, H25 1.08
C17: H7 1.07, C9 1.43, C24 1.36
O20: C6 1.36, C24 1.38
C24: Si11 1.85, C17 1.36, O20 1.38

Aromatic bonds: C1:C3, C1:C8, C3:C4, C4:C16, C6:C9, C6:O20, C8:C10, C9:C17, C10:C16, C17:C24, O20:C24

SMILES: c1ccc(C[SiH2]c2ccco2)cc1

Atoms in the order of the SMILES: C10, C8, C1, C3, C2, Si11, C24, C17, C9, C6, O20, C4, C16